Conformers (calculated, gas phase, atoms numbered as in the SMILES, hydrogens last, ±0.4 kJ/mol):

CC[C@H]1CS[C@H](NC(=O)c2ccc(CCO)cn2)C[C@@H](C(C)C)C1

conformer	shape	energy above the lowest (kJ/mol)
1	C1-C2-C3-C4 60°; S5-C6-N7-C8 87°; C6-N7-C8-O9 7°; N7-C8-C10-C11 -178°; C12-C13-C14-C15 82°	0.00
2	C1-C2-C3-C4 -59°; S5-C6-N7-C8 133°; C6-N7-C8-O9 0°; N7-C8-C10-C11 179°; C12-C13-C14-C15 -81°	1.73
3	C1-C2-C3-C4 176°; S5-C6-N7-C8 133°; C6-N7-C8-O9 0°; N7-C8-C10-C11 180°; C12-C13-C14-C15 89°	2.12
4	C1-C2-C3-C4 -58°; S5-C6-N7-C8 161°; C6-N7-C8-O9 6°; N7-C8-C10-C11 -177°; C12-C13-C14-C15 78°	4.87
5	C1-C2-C3-C4 168°; S5-C6-N7-C8 152°; C6-N7-C8-O9 3°; N7-C8-C10-C11 178°; C12-C13-C14-C15 79°	6.01

CC[C@H]1CS[C@@H](NC(=O)c2ccc(CCO)cn2)C[C@H](C(C)C)C1

conformer	shape	energy above the lowest (kJ/mol)
1	C1-C2-C3-C4 72°; S5-C6-N7-C8 -153°; C6-N7-C8-O9 -1°; N7-C8-C10-C11 -180°; C12-C13-C14-C15 -89°	0.00
2	C1-C2-C3-C4 60°; S5-C6-N7-C8 -150°; C6-N7-C8-O9 -1°; N7-C8-C10-C11 -177°; C12-C13-C14-C15 -90°	0.47
3	C1-C2-C3-C4 176°; S5-C6-N7-C8 -98°; C6-N7-C8-O9 -5°; N7-C8-C10-C11 178°; C12-C13-C14-C15 79°	1.79
4	C1-C2-C3-C4 168°; S5-C6-N7-C8 -87°; C6-N7-C8-O9 -5°; N7-C8-C10-C11 178°; C12-C13-C14-C15 80°	3.64
5	C1-C2-C3-C4 61°; S5-C6-N7-C8 -148°; C6-N7-C8-O9 0°; N7-C8-C10-C11 -178°; C12-C13-C14-C15 -82°	4.11

CC[C@H]1CS[C@@H](NC(=O)c2ccc(CCO)cn2)C[C@@H](C(C)C)C1

conformer	shape	energy above the lowest (kJ/mol)
1	C1-C2-C3-C4 176°; S5-C6-N7-C8 -152°; C6-N7-C8-O9 -2°; N7-C8-C10-C11 -180°; C12-C13-C14-C15 83°	0.00
2	C1-C2-C3-C4 175°; S5-C6-N7-C8 -151°; C6-N7-C8-O9 -3°; N7-C8-C10-C11 -179°; C12-C13-C14-C15 -88°	2.10
3	C1-C2-C3-C4 -59°; S5-C6-N7-C8 -94°; C6-N7-C8-O9 -5°; N7-C8-C10-C11 178°; C12-C13-C14-C15 78°	7.99
4	C1-C2-C3-C4 -59°; S5-C6-N7-C8 -149°; C6-N7-C8-O9 -3°; N7-C8-C10-C11 -178°; C12-C13-C14-C15 -79°	8.46
5	C1-C2-C3-C4 69°; S5-C6-N7-C8 -144°; C6-N7-C8-O9 1°; N7-C8-C10-C11 -180°; C12-C13-C14-C15 -89°	9.68

CN(C)[C@@H]1C=C[C@H](CO)C=C1

conformer	shape	energy above the lowest (kJ/mol)
1	C1-N2-C4-C5 -59°; C6-C7-C8-O9 -63°; C7-C8-O9-H24 1°; hydrogen bond O9-H···N2 1.94 Å	0.00
2	C1-N2-C4-C5 58°; C6-C7-C8-O9 -64°; C7-C8-O9-H24 47°	0.97
3	C1-N2-C4-C5 -165°; C6-C7-C8-O9 62°; C7-C8-O9-H24 -73°	5.26
4	C1-N2-C4-C5 -165°; C6-C7-C8-O9 63°; C7-C8-O9-H24 -174°	5.41
5	C1-N2-C4-C5 -164°; C6-C7-C8-O9 -62°; C7-C8-O9-H24 180°	8.79